## Conformers, calculated (gas phase, atoms numbered as in the SMILES, hydrogens last, machine-learned potential, ±0.1 kcal/mol)

### C[C@@](F)(C#N)[Si](C)(C)c1ccc(C(=O)O)cc1

conformer: shape, energy above the lowest (kcal/mol)
1: C1-C2-Si6-C7 -178°; C2-Si6-C9-C10 106°; C11-C12-C13-O14 -1°; C12-C13-O15-H29 180°, 0.00
2: C1-C2-Si6-C7 -65°; C2-Si6-C9-C10 -118°; C11-C12-C13-O14 -1°; C12-C13-O15-H29 180°, 0.19
3: C1-C2-Si6-C7 57°; C2-Si6-C9-C10 78°; C11-C12-C13-O14 -180°; C12-C13-O15-H29 -180°, 0.95
4: C1-C2-Si6-C7 60°; C2-Si6-C9-C10 106°; C11-C12-C13-O14 1°; C12-C13-O15-H29 180°, 1.15

### C[C@@](F)(CC=O)N1CC[C@@H](F)[C@@](COc2cnc[nH]2)([N+](=O)[O-])C1

1: C1-C2-C4-C5 70°; C2-C4-C5-O6 -3°; C1-C2-N7-C8 49°; C10-C12-C13-O14 43°; C12-C13-O14-C15 119°; C2 on N7 equatorial; F11 on C10 axial; C13 on C12 axial; N20 on C12 equatorial; hydrogen bond N19-H···O22 2.15 Å, 0.00
2: C1-C2-C4-C5 83°; C2-C4-C5-O6 122°; C1-C2-N7-C8 177°; C10-C12-C13-O14 169°; C12-C13-O14-C15 75°; C2 on N7 equatorial; F11 on C10 equatorial; C13 on C12 equatorial; N20 on C12 axial, 0.96
3: C1-C2-C4-C5 70°; C2-C4-C5-O6 171°; C1-C2-N7-C8 29°; C10-C12-C13-O14 -88°; C12-C13-O14-C15 115°; C2 on N7 equatorial; F11 on C10 axial; C13 on C12 axial; N20 on C12 equatorial; hydrogen bond N19-H···O6 2.07 Å, 1.68
4: C1-C2-C4-C5 -51°; C2-C4-C5-O6 114°; C1-C2-N7-C8 177°; C10-C12-C13-O14 48°; C12-C13-O14-C15 179°; C2 on N7 equatorial; F11 on C10 axial; C13 on C12 axial; N20 on C12 equatorial, 1.78
5: C1-C2-C4-C5 -61°; C2-C4-C5-O6 6°; C1-C2-N7-C8 38°; C10-C12-C13-O14 50°; C12-C13-O14-C15 -178°; C2 on N7 equatorial; F11 on C10 axial; C13 on C12 axial; N20 on C12 equatorial, 2.83

### C[C@@](F)(CC=O)N1CC[C@H](F)[C@](COc2cnc[nH]2)([N+](=O)[O-])C1

1: C1-C2-C4-C5 73°; C2-C4-C5-O6 4°; C1-C2-N7-C8 -172°; C10-C12-C13-O14 -171°; C12-C13-O14-C15 -163°; C2 on N7 equatorial; F11 on C10 axial; C13 on C12 axial; N20 on C12 equatorial, 0.00
2: C1-C2-C4-C5 63°; C2-C4-C5-O6 -98°; C1-C2-N7-C8 37°; C10-C12-C13-O14 60°; C12-C13-O14-C15 -179°; C2 on N7 equatorial; F11 on C10 equatorial; C13 on C12 equatorial; N20 on C12 axial, 2.80
3: C1-C2-C4-C5 74°; C2-C4-C5-O6 157°; C1-C2-N7-C8 54°; C10-C12-C13-O14 176°; C12-C13-O14-C15 178°; C2 on N7 equatorial; F11 on C10 equatorial; C13 on C12 equatorial; N20 on C12 axial, 4.67
4: C1-C2-C4-C5 -139°; C2-C4-C5-O6 -116°; C1-C2-N7-C8 54°; C10-C12-C13-O14 53°; C12-C13-O14-C15 102°; C2 on N7 equatorial; F11 on C10 equatorial; C13 on C12 equatorial; N20 on C12 axial, 4.98
5: C1-C2-C4-C5 -62°; C2-C4-C5-O6 7°; C1-C2-N7-C8 34°; C10-C12-C13-O14 174°; C12-C13-O14-C15 178°; C2 on N7 equatorial; F11 on C10 equatorial; C13 on C12 equatorial; N20 on C12 axial, 5.90